Enthalpies of isomers, computed (gas phase, 298.15 K):

C6H10 (±0.007 eV)

| isomer | relative enthalpy (eV) |
| --- | --- |
| C=C(C)/C=C/C | 0.000 |
| C=C(C)/C=C\C | 0.175 |

C12H11F3O (±0.03 eV)

| isomer | relative enthalpy (eV) |
| --- | --- |
| O=C1CCC[C@@H]1c1ccc(C(F)(F)F)cc1 | 0.000 |
| CC(=O)C/C=C/c1cccc(C(F)(F)F)c1 | 0.507 |
| O=C(CC(F)(F)F)c1cccc(C2CC2)c1 | 0.868 |
| C=CC[C@@H](C=O)c1ccc(C(F)(F)F)cc1 | 0.950 |
| O=C(CC1CC1)c1cccc(C(F)(F)F)c1 | 0.959 |
| C#C[C@@H](CO)Cc1ccc(C(F)(F)F)cc1 | 1.864 |
| CC#CCOCc1ccc(C(F)(F)F)cc1 | 2.248 |
| C#CCCOCc1ccc(C(F)(F)F)cc1 | 2.326 |